Bond dissociation enthalpy by substituent, calculated (gas phase, 298.15 K, from a machine-learned potential, ±0.4 kcal/mol)

substituent: molecule, product, bond dissociation enthalpy (kcal/mol)
H: CCCC(O)C#N, CCC[CH]O + [C]#N, 114.1
phenoxy: CCCC(O)(C#N)Oc1ccccc1, CCC[C](O)Oc1ccccc1 + [C]#N, 111.0
propynyl: CC#CC(O)(C#N)CCC, CC#C[C](O)CCC + [C]#N, 99.6
isopropenyl: C=C(C)C(O)(C#N)CCC, C=C(C)[C](O)CCC + [C]#N, 100.4
4-pyridyl: CCCC(O)(C#N)c1ccncc1, CCC[C](O)c1ccncc1 + [C]#N, 100.4

methyl: CCNC(=O)C(N)C(=O)OC, CC[NH] + COC(=O)C(N)[C]=O, 99.6
phenyl: COC(=O)C(N)C(=O)NCc1ccccc1, COC(=O)C(N)[C]=O + [NH]Cc1ccccc1, 100.3
chloro: COC(=O)C(N)C(=O)NCCl, COC(=O)C(N)[C]=O + [NH]CCl, 98.8
formyl: COC(=O)C(N)C(=O)NCC=O, COC(=O)C(N)[C]=O + [NH]CC=O, 99.8
vinyl: C=CCNC(=O)C(N)C(=O)OC, C=CC[NH] + COC(=O)C(N)[C]=O, 99.8

H: CC(O)[Si](C)(C)C, C[CH][Si](C)(C)C + [OH], 88.5
hydroxymethyl: C[Si](C)(C)C(O)CCO, C[Si](C)(C)[CH]CCO + [OH], 90.0
methylthio: CSCC(O)[Si](C)(C)C, CSC[CH][Si](C)(C)C + [OH], 90.3
2-oxopropyl: CC(=O)CCC(O)[Si](C)(C)C, CC(=O)CC[CH][Si](C)(C)C + [OH], 89.0
4-methylphenyl: Cc1ccc(CC(O)[Si](C)(C)C)cc1, Cc1ccc(C[CH][Si](C)(C)C)cc1 + [OH], 90.0